## Bond dissociation enthalpies of CC#CC1CCC(c2ccc(C(F)(F)F)cc2)C1, calculated (gas phase, 298.15 K, machine-learned potential, ±0.03 eV)

{"bond": "C-C", "radicals_formed": "[CH3] + [C]#CC1CCC(c2ccc(C(F)(F)F)cc2)C1", "bond_dissociation_enthalpy_ev": 5.432}
{"bond": "C-C", "radicals_formed": "[C]#CC + FC(F)(F)c1ccc(C2C[CH]CC2)cc1", "bond_dissociation_enthalpy_ev": 5.265}
{"bond": "C-F", "radicals_formed": "CC#CC1CCC(c2ccc([C](F)F)cc2)C1 + [F]", "bond_dissociation_enthalpy_ev": 5.191}
{"bond": "C-H", "radicals_formed": "CC#CC1CCC(c2c[c]c(C(F)(F)F)cc2)C1 + [H]", "bond_dissociation_enthalpy_ev": 4.927}
{"bond": "C-H", "radicals_formed": "CC#CC1CCC(c2[c]cc(C(F)(F)F)cc2)C1 + [H]", "bond_dissociation_enthalpy_ev": 4.904}
{"bond": "C-C", "radicals_formed": "CC#CC1CCC(c2cc[c]cc2)C1 + F[C](F)F", "bond_dissociation_enthalpy_ev": 4.831}
{"bond": "C-C", "radicals_formed": "CC#CC1C[CH]CC1 + FC(F)(F)c1cc[c]cc1", "bond_dissociation_enthalpy_ev": 4.380}
{"bond": "C-H", "radicals_formed": "CC#CC1[CH]CC(c2ccc(C(F)(F)F)cc2)C1 + [H]", "bond_dissociation_enthalpy_ev": 4.264}
{"bond": "C-H", "radicals_formed": "CC#CC1[CH]C(c2ccc(C(F)(F)F)cc2)CC1 + [H]", "bond_dissociation_enthalpy_ev": 4.227}
{"bond": "C-H", "radicals_formed": "CC#CC1C[CH]C(c2ccc(C(F)(F)F)cc2)C1 + [H]", "bond_dissociation_enthalpy_ev": 4.208}
{"bond": "C-H", "radicals_formed": "[CH2]C#CC1CCC(c2ccc(C(F)(F)F)cc2)C1 + [H]", "bond_dissociation_enthalpy_ev": 3.938}
{"bond": "C-H", "radicals_formed": "CC#C[C]1CCC(c2ccc(C(F)(F)F)cc2)C1 + [H]", "bond_dissociation_enthalpy_ev": 3.691}
{"bond": "C-H", "radicals_formed": "CC#CC1CC[C](c2ccc(C(F)(F)F)cc2)C1 + [H]", "bond_dissociation_enthalpy_ev": 3.624}